Computed proton affinities (gas phase, 298.15 K, ±2 kJ/mol)

C1CC2SCOCC2S1

ion formed,atom,proton affinity (kJ/mol)
C1OCC2[SH+]CCC2S1,S,865
C1CC2[SH+]COCC2S1,S,831
C1CC2SC[OH+]CC2S1,O,825

C1CC2SCSCC2N1

ion formed,atom,proton affinity (kJ/mol)
C1CC2SCSCC2[NH2+]1,N,946
C1CC2SC[SH+]CC2N1,S,864
C1CC2[SH+]CSCC2N1,S,847